Geometry, calculated (isolated molecules, Å, at the energy minimum):

10
CH7NSi
H 1.042 -0.487 -1.768
N 0.820 -1.023 -0.945
H 1.401 -1.843 -0.899
H 0.062 -1.282 1.484
H -0.825 1.625 -0.584
H -1.358 1.428 1.082
C -1.069 0.887 0.181
H 1.467 0.605 1.105
H -1.924 0.310 -0.167
Si 0.386 -0.220 0.511

Structure: C[SiH2]N

9
CH6OSi
Si 0.616 0.082 -0.438
H 1.233 1.382 -0.749
C -1.102 0.316 0.226
H -1.572 -0.640 0.456
H -1.726 0.824 -0.511
O 1.622 -0.613 0.662
H 0.548 -0.739 -1.666
H -1.092 0.918 1.134
H 1.475 -1.530 0.887

Structure: C[SiH2]O

14
C3H8O2Si
C -1.982 1.091 -0.425
C 1.683 -1.955 0.218
O -0.095 -0.841 1.392
H 1.560 -2.312 -0.802
O 0.800 0.153 -0.395
H 1.534 -2.763 0.924
C 0.704 -0.856 0.488
Si -0.196 1.500 -0.179
H -2.573 2.008 -0.414
H -2.138 0.605 -1.388
H 0.071 2.088 1.142
H -2.344 0.434 0.363
H 2.694 -1.561 0.307
H 0.283 2.409 -1.232

Structure: C[SiH2]OC(C)=O

12
C2H5F3OSi
Si -0.792 -0.236 0.637
F 1.788 0.772 -0.554
C -0.360 -1.752 -0.324
C 0.837 1.686 -0.296
H -2.242 -0.087 0.809
F 0.872 2.588 -1.266
F 1.191 2.294 0.840
H 0.719 -1.860 -0.421
O -0.370 1.144 -0.220
H -0.794 -1.714 -1.322
H -0.749 -2.637 0.181
H -0.102 -0.197 1.936

Structure: C[SiH2]OC(F)(F)F

14
C2H8O2SSi
H 0.046 -3.104 -1.040
Si -0.135 -0.657 -0.929
C -0.138 2.319 0.315
H -1.150 2.421 -0.066
H -0.571 -2.566 0.531
H 0.605 2.577 -0.435
S 0.120 0.645 0.836
O -0.935 0.316 1.767
O 1.498 0.532 1.258
C 0.151 -2.355 -0.257
H -1.500 -0.419 -1.429
H 1.153 -2.422 0.163
H 0.861 -0.216 -1.921
H -0.004 2.928 1.208

Structure: C[SiH2]S(C)(=O)=O